Calculated positions (Å) and forces (kcal/mol/Å, ±0.2), distorted molecules. Atoms in the order of the SMILES, hydrogens last

# CC(=C=O)c1ccc(C(F)(F)F)cc1

Energy above the relaxed shape: 8.9 kcal/mol

C1: at (-2.602, -1.921, -0.479); force (-0.2, -0.1, -0.5)
C2: at (-1.587, -1.527, 0.564); force (0.4, 0.5, -1.3)
C3: at (-1.661, -2.093, 1.755); force (-0.4, -0.9, 1.3)
O4: at (-1.730, -2.595, 2.802); force (0.2, 0.8, -1.3)
C5: at (-0.528, -0.548, 0.296); force (-8.3, -7.2, 1.2)
C6: at (-0.436, 0.049, -0.964); force (-0.3, 0.2, -1.4)
C7: at (0.556, 0.982, -1.239); force (-1.8, 3.1, -10.4)
C8: at (1.471, 1.333, -0.258); force (-12.8, 11.7, -52.7)
C9: at (2.565, 2.307, -0.569); force (2.1, -0.8, 5.4)
F10: at (3.650, 1.696, -1.072); force (-1.0, -0.2, -0.1)
F11: at (2.184, 3.217, -1.472); force (-0.7, -1.7, 0.8)
F12: at (2.971, 2.970, 0.520); force (-0.6, -0.2, -0.7)
C13: at (1.325, 0.718, 0.926); force (105.0, 41.3, 110.3)
C14: at (0.407, -0.182, 1.276); force (-45.9, -34.5, -8.3)
H15: at (-2.111, -2.360, -1.349); force (-0.2, 0.2, 0.5)
H16: at (-3.171, -1.051, -0.809); force (0.1, -0.2, 0.1)
H17: at (-3.304, -2.651, -0.084); force (-0.3, -0.2, -0.1)
H18: at (-1.144, -0.209, -1.739); force (0.5, 0.2, 0.5)
H19: at (0.610, 1.440, -2.216); force (-1.2, -0.5, -1.1)
H20: at (2.105, 1.020, 1.770); force (-38.1, -14.6, -41.9)
H21: at (0.359, -0.624, 2.263); force (3.6, 3.0, -0.4)

# CO[C@H]1CC[C@@H]([SiH3])C1

Energy above the relaxed shape: 10.4 kcal/mol

C1: at (0.219, 2.457, 1.075); force (-44.4, 9.4, 33.1)
O2: at (0.695, 1.145, 1.041); force (6.4, 0.8, -19.6)
C3: at (1.011, 0.759, -0.303); force (4.5, -45.3, 3.1)
C4: at (1.792, -0.591, -0.187); force (-17.3, 29.2, 32.5)
C5: at (0.654, -1.584, 0.115); force (29.4, 16.3, 64.5)
C6: at (-0.504, -1.127, -0.715); force (-25.8, -52.5, -20.8)
Si7: at (-2.140, -1.378, 0.156); force (-17.8, -1.5, -17.4)
C8: at (-0.247, 0.275, -1.088); force (-5.5, 88.6, 4.3)
H9: at (0.060, 2.731, 2.159); force (6.1, -6.9, -27.1)
H10: at (-0.785, 2.566, 0.578); force (17.9, -3.7, 7.4)
H11: at (0.875, 3.180, 0.623); force (13.8, 5.0, -5.8)
H12: at (1.577, 1.550, -0.796); force (-1.8, 1.6, -1.3)
H13: at (2.577, -0.506, 0.579); force (-8.6, -4.9, -2.6)
H14: at (2.258, -0.834, -1.097); force (12.7, -4.6, -31.7)
H15: at (0.983, -2.594, -0.021); force (-2.7, -14.5, -5.6)
H16: at (0.431, -1.467, 1.231); force (4.6, -5.2, -29.9)
H17: at (-0.516, -1.762, -1.637); force (-3.4, 11.2, 12.6)
H18: at (-2.223, -0.471, 1.296); force (1.7, 3.1, 7.8)
H19: at (-3.270, -0.968, -0.787); force (12.1, -7.4, 10.3)
H20: at (-2.349, -2.791, 0.607); force (2.2, 7.8, -3.0)
H21: at (-0.068, 0.406, -2.151); force (1.9, -1.0, -3.5)
H22: at (-1.061, 1.035, -0.843); force (14.0, -25.6, -7.4)

# C=C(C=O)CO/C=C\Br

Energy above the relaxed shape: 7.0 kcal/mol

C1: at (0.756, -1.428, 0.074); force (-28.9, -19.0, 26.2)
C2: at (-0.562, -1.126, 0.203); force (54.1, 34.6, -30.5)
C3: at (-1.432, -1.951, 0.952); force (-10.0, -67.1, 23.4)
O4: at (-2.629, -1.789, 1.053); force (-1.1, 7.7, 2.6)
C5: at (-1.154, 0.105, -0.424); force (27.4, 4.7, -1.2)
O6: at (-0.141, 0.943, -1.034); force (-6.2, 2.7, 27.0)
C7: at (0.504, 1.760, -0.128); force (-52.1, -34.1, -18.5)
C8: at (1.661, 2.277, -0.359); force (61.6, 6.7, -36.9)
Br9: at (2.652, 1.827, -1.956); force (-10.1, 4.9, 16.4)
H10: at (1.487, -0.819, -0.397); force (4.7, 10.5, -12.7)
H11: at (1.112, -2.336, 0.561); force (-0.8, 4.1, -2.7)
H12: at (-0.942, -2.897, 1.401); force (-11.1, 26.6, -7.9)
H13: at (-1.798, -0.173, -1.229); force (-13.4, -2.3, -9.7)
H14: at (-1.710, 0.628, 0.340); force (-6.7, 9.8, 1.0)
H15: at (-0.030, 2.014, 0.756); force (-10.0, 1.5, 15.0)
H16: at (2.193, 2.928, 0.289); force (2.5, 8.7, 8.5)

# O=CC[C@H](C[SiH3])c1ccc(Cl)cc1

Energy above the relaxed shape: 99.2 kcal/mol

O1: at (-2.298, -2.255, -1.925); force (-22.8, -95.8, -12.6)
C2: at (-2.484, -1.137, -2.218); force (18.6, 68.9, 9.1)
C3: at (-1.627, -0.171, -1.562); force (99.7, 127.5, -38.4)
C4: at (-0.455, -0.551, -0.524); force (-183.6, -167.9, -48.2)
C5: at (-1.368, -1.015, 0.659); force (6.6, -0.6, 58.7)
Si6: at (-0.371, -1.741, 2.214); force (41.0, 32.7, -68.6)
C7: at (0.507, 0.326, -0.211); force (183.5, 56.0, -4.5)
C8: at (1.951, -0.123, -0.427); force (-109.9, 208.7, 95.3)
C9: at (2.907, 0.732, -0.047); force (-81.0, 114.5, 50.3)
C10: at (2.593, 2.119, 0.560); force (-13.0, -0.5, -12.9)
Cl11: at (3.944, 3.330, 1.013); force (-33.5, -43.9, -14.1)
C12: at (1.269, 2.587, 0.692); force (47.4, -112.4, -43.2)
C13: at (0.326, 1.582, 0.238); force (-57.3, 54.9, 46.4)
H14: at (-3.162, -0.619, -2.941); force (-6.1, -25.4, -0.1)
H15: at (-2.161, 0.770, -1.264); force (2.9, -20.4, 4.6)
H16: at (-0.970, 0.384, -2.479); force (-38.7, -33.4, 37.7)
H17: at (-0.118, -1.576, -0.908); force (5.4, 36.8, 5.2)
H18: at (-2.082, -1.829, 0.399); force (12.6, 16.5, -5.1)
H19: at (-1.949, -0.128, 1.003); force (3.8, -13.5, -3.0)
H20: at (0.581, -0.673, 2.777); force (-18.5, -16.2, -1.1)
H21: at (0.520, -2.771, 1.551); force (-4.7, 7.3, 8.1)
H22: at (-1.160, -2.451, 3.112); force (-25.7, -13.4, 31.6)
H23: at (2.073, -0.956, -0.800); force (36.1, -188.5, -83.3)
H24: at (3.878, 0.655, -0.101); force (113.3, -28.4, -13.6)
H25: at (0.898, 3.447, 1.123); force (-3.9, 40.6, 15.8)
H26: at (-0.750, 1.847, 0.490); force (28.2, -4.1, -14.1)

# O=C(Cl)CCO

Energy above the relaxed shape: 5.4 kcal/mol

O1: at (0.521, -0.877, 1.640); force (6.1, 0.2, -2.5)
C2: at (-0.476, -0.550, 1.106); force (-26.7, -9.6, 24.3)
Cl3: at (-2.094, -0.844, 2.033); force (20.4, 6.2, -16.5)
C4: at (-0.679, 0.089, -0.224); force (-40.6, -41.6, -3.0)
C5: at (0.599, 0.191, -0.946); force (36.4, 47.8, -4.8)
O6: at (1.519, 1.074, -0.284); force (-8.5, 6.7, -9.5)
H7: at (-1.404, -0.585, -0.787); force (17.0, 18.7, 14.9)
H8: at (-1.198, 1.013, -0.037); force (-1.1, 12.2, -3.6)
H9: at (0.476, 0.689, -1.905); force (-6.0, -8.3, -3.1)
H10: at (1.103, -0.735, -1.073); force (0.1, -24.8, -5.8)
H11: at (1.765, 0.690, 0.549); force (2.9, -7.6, 9.6)

# C=C[C@H](CC)OC/C=C\[S@@](C)=O

Energy above the relaxed shape: 3.5 kcal/mol

C1: at (1.249, -0.191, 1.821); force (-0.2, 0.5, -0.2)
C2: at (-0.077, -0.104, 1.927); force (0.7, -0.2, 0.1)
C3: at (-0.946, 0.663, 0.979); force (-0.2, -0.2, 0.5)
C4: at (-1.767, 1.730, 1.682); force (0.0, -0.4, -0.3)
C5: at (-0.906, 2.832, 2.279); force (0.1, 0.5, 0.0)
O6: at (-1.894, -0.207, 0.348); force (-0.1, 0.2, -0.1)
C7: at (-1.305, -1.143, -0.533); force (0.3, 0.1, 0.0)
C8: at (-0.804, -0.462, -1.773); force (-1.0, 0.3, -0.1)
C9: at (0.426, -0.536, -2.281); force (0.8, -0.2, -0.1)
S10: at (1.754, -1.418, -1.500); force (1.8, 1.0, 0.0)
C11: at (2.182, -2.405, -2.938); force (63.8, 50.4, 18.0)
O12: at (2.853, -0.435, -1.327); force (-0.7, 0.0, 0.4)
H13: at (1.788, 0.289, 1.013); force (-0.1, -0.2, 0.2)
H14: at (1.834, -0.748, 2.540); force (-0.1, -0.2, 0.0)
H15: at (-0.598, -0.605, 2.737); force (-0.2, -0.1, 0.0)
H16: at (-0.313, 1.133, 0.216); force (0.1, 0.1, -0.3)
H17: at (-2.365, 1.245, 2.456); force (0.1, 0.2, -0.1)
H18: at (-2.466, 2.143, 0.953); force (0.1, 0.1, 0.1)
H19: at (-0.212, 2.437, 3.020); force (-0.2, 0.1, -0.2)
H20: at (-0.317, 3.328, 1.506); force (-0.2, -0.3, 0.3)
H21: at (-1.526, 3.586, 2.763); force (0.2, -0.1, -0.1)
H22: at (-0.506, -1.701, -0.041); force (0.1, -0.1, 0.0)
H23: at (-2.101, -1.839, -0.795); force (-0.2, -0.2, 0.0)
H24: at (-1.532, 0.170, -2.274); force (0.2, -0.2, 0.2)
H25: at (0.729, 0.024, -3.160); force (-0.1, -0.1, 0.1)
H26: at (2.411, -1.736, -3.766); force (1.1, 0.6, 0.9)
H27: at (1.418, -3.011, -3.162); force (-67.1, -53.0, -19.6)
H28: at (3.062, -2.985, -2.671); force (1.1, 1.2, 0.3)